# Electron affinities of radicals (calculated, gas phase, 298.15 K, ±2 kJ/mol)

| radical | anion | electron affinity (kJ/mol) |
| --- | --- | --- |
| O=C[CH]NC(=O)OCS | O=C[CH-]NC(=O)OCS | 191.2 |
| O=C[CH]NC(=O)OCO | O=C[CH-]NC(=O)OCO | 194.3 |
| O=C[CH]NC(=O)OCCl | O=C[CH-]NC(=O)OCCl | 201.0 |
| O=CCNC(=O)OC[S] | O=CCNC(=O)OC[S-] | 236.3 |
| O=C[CH]OC(=O)NCC(F)(F)F | O=C[CH-]OC(=O)NCC(F)(F)F | 248.2 |
| O=CC[N]C(=O)OCCl | O=CC[N-]C(=O)OCCl | 328.4 |
| O=CC[N]C(=O)OCS | O=CC[N-]C(=O)OCS | 330.1 |
| O=CC[N]C(=O)OCO | O=CC[N-]C(=O)OCO | 330.2 |
| O=CCOC(=O)[N]CC(F)(F)F | O=CCOC(=O)[N-]CC(F)(F)F | 346.8 |